**Geometry (computed, gas phase, Å, at the energy minimum)**

39
C15H20N4
H 2.486 1.422 3.417
H 1.028 -0.600 2.876
H 1.713 -0.955 -6.660
C -1.314 0.779 1.858
C -2.780 0.952 1.474
H -3.282 -0.011 1.390
H -2.860 1.464 0.512
H -1.189 -1.017 -2.814
H -1.278 0.342 2.859
C 1.805 1.406 2.565
H -3.308 1.550 2.217
H 1.282 -2.222 0.442
C 0.871 -0.131 0.769
N 0.785 -1.341 -1.354
H -1.341 2.878 2.235
C 0.542 2.173 2.944
H 0.818 3.212 3.131
H 2.562 -0.522 2.041
H -0.258 2.444 0.938
N 1.650 -0.969 -4.605
C 1.586 -0.039 2.122
C 1.460 -1.272 -0.063
C -0.663 -0.238 0.889
C -1.075 -1.590 1.278
H 1.079 0.788 0.214
H -2.109 -0.969 -5.161
N 1.518 -0.978 -2.291
H 0.159 1.782 3.891
H 2.316 1.933 1.753
C 1.057 -0.963 -5.800
H -1.705 -3.664 1.943
C -1.043 -0.974 -4.973
C -0.549 -0.996 -3.682
H 2.530 -1.112 -0.210
C -1.406 -2.692 1.641
N -0.250 -0.959 -6.050
H -1.073 -0.049 -0.108
C 0.836 -0.994 -3.558
C -0.601 2.134 1.930
SMILES: C#C[C@@H]1[C@H](C/N=N/c2ccncn2)CCCC[C@H]1C

31
C10H16F3NO
H -1.202 -1.560 -0.079
H 0.281 -1.414 1.706
C 1.653 -1.878 0.154
C -2.250 2.488 -0.441
H -1.115 -0.313 -2.156
C -1.439 0.461 0.508
H 0.293 2.182 2.090
F -2.877 2.801 0.712
H 2.500 -0.573 -1.348
C -0.576 -0.663 -0.101
H 0.428 0.819 3.203
H 0.213 -2.453 -2.082
H 2.557 -1.908 0.767
H 0.307 0.561 -1.646
C 1.212 0.421 1.228
H 2.170 0.302 1.736
F -1.879 3.621 -1.017
C 1.991 -1.539 -1.292
H -1.840 1.230 2.322
H -2.497 0.243 0.381
C 0.712 -1.480 -2.117
N -1.154 0.638 1.878
C 0.211 1.096 2.171
C -0.204 -0.398 -1.562
H 1.387 1.051 0.354
C 0.646 -0.927 0.798
O -1.188 1.717 -0.263
F -3.186 1.919 -1.219
H 1.232 -2.888 0.172
H 2.680 -2.284 -1.694
H 0.936 -1.272 -3.164
SMILES: FC(F)(F)O[C@@H]1NCC[C@@H]2CCCC[C@@H]21

31
C10H16F3NO
H 1.531 -1.306 -1.992
C -1.809 0.505 2.020
H -2.487 -1.386 1.258
C 2.106 -0.925 -1.140
H 2.216 -1.245 0.976
C -1.264 1.048 0.703
F -1.077 1.154 -3.857
H -2.162 -1.398 2.983
F -0.855 2.774 -2.454
C -1.799 -1.021 2.026
H 0.803 2.149 -0.800
O -0.192 0.716 -1.934
C 0.752 1.062 -0.836
C 0.152 -1.025 0.426
H -1.245 2.140 0.716
C -0.308 1.628 -2.889
H 0.799 0.838 1.241
C 0.135 0.505 0.435
F 0.876 1.972 -3.435
H -0.410 -2.653 1.718
H 0.274 -1.266 2.552
C 1.563 -1.526 0.145
H -1.925 0.750 -0.114
H 1.568 -2.615 0.073
H -0.505 -1.360 -0.387
H 2.481 0.968 -1.861
H -1.193 0.872 2.846
C -0.402 -1.561 1.741
H -2.820 0.878 2.187
H 3.147 -1.207 -1.286
N 2.047 0.534 -1.059
SMILES: FC(F)(F)O[C@@H]1NCC[C@H]2CCCC[C@@H]21

42
C11H18BN5O5S2
H 1.417 -1.374 -3.917
C -1.476 -4.412 -2.188
B -0.960 -2.070 -2.099
C 0.336 0.393 2.133
O -1.448 2.010 4.402
C 1.386 0.937 -1.339
C -1.592 2.631 1.947
H 1.889 -0.988 1.998
H 1.609 -1.698 -0.266
C 2.018 1.600 -0.120
H 1.775 -2.221 -2.416
O -0.559 -3.336 -2.363
C 1.429 -0.275 1.304
H 0.921 1.715 -1.946
N -3.265 2.183 0.648
H 1.499 2.200 2.493
H -0.568 0.409 -0.633
C 0.334 -0.110 -0.977
H -1.814 -4.466 -1.155
H -0.380 -0.151 -2.977
H -0.953 -5.326 -2.451
H 1.144 1.243 3.935
C 0.743 1.592 2.980
H 1.268 2.278 0.298
N -2.841 2.162 1.914
N -1.217 2.949 0.732
H 0.010 -1.675 0.477
S -0.619 2.644 3.426
H -2.452 -0.954 -1.493
H 3.269 0.172 0.598
C 0.062 -0.875 -2.282
H -3.387 1.769 2.664
N 2.460 0.684 0.929
O -2.242 -1.872 -1.664
C 0.829 -1.045 0.128
C 1.433 -1.278 -2.835
H -2.343 -4.287 -2.833
S 2.604 0.049 -2.368
H 2.869 2.214 -0.412
O -0.108 3.957 3.628
O -0.795 -0.033 2.156
N -2.287 2.655 -0.056
SMILES: COB(O)[C@@H]1CS[C@@H]2CN[C@@H](C(=O)CS(=O)(=O)c3nnn[nH]3)C[C@@H]21

42
C11H18BN5O5S2
H -2.255 -0.365 -0.099
N 1.980 -1.593 3.807
S 1.691 2.321 -0.713
C -0.999 2.258 -0.588
H 0.132 4.142 -0.458
S 1.536 -3.641 2.060
C -1.788 4.429 -3.661
O -1.695 1.682 -2.988
O -0.548 -1.255 1.923
H 1.243 -2.501 -0.942
C 0.847 0.755 -1.097
H -1.747 5.513 -3.658
H 2.538 -0.605 -1.167
H 2.613 -1.073 3.220
C 0.166 3.123 -0.082
C -0.478 0.838 -0.355
H -1.082 4.057 -4.406
C -0.064 -3.489 1.306
H 0.200 3.139 1.006
C -0.591 -1.674 -0.468
O -1.442 3.981 -2.362
C 1.576 -0.499 -0.667
N 0.592 -3.052 4.586
N 1.610 -1.164 5.016
O 2.481 -2.881 1.295
H -2.800 4.121 -3.930
H -1.634 -0.327 -1.752
H -1.936 2.016 -3.854
C -0.443 -2.036 1.004
H -0.777 -3.919 2.009
B -1.393 2.651 -2.071
N 0.743 -1.632 -1.078
H 1.764 -0.456 0.414
C 1.349 -2.746 3.563
H -0.240 0.770 0.711
N 0.777 -2.043 5.476
O 1.758 -5.013 2.357
H -1.135 -2.491 -0.948
H -1.872 2.449 0.048
C -1.346 -0.365 -0.703
H 0.670 0.696 -2.172
H 0.002 -4.120 0.419
SMILES: COB(O)[C@@H]1CS[C@H]2CN[C@@H](C(=O)CS(=O)(=O)c3nnn[nH]3)C[C@@H]21

15
C5H7NO2
N 1.763 -1.507 -0.983
H 2.523 -0.878 -0.796
C 0.486 -1.146 -0.634
H -1.719 -0.496 0.827
C 0.337 -0.200 0.492
C -1.034 0.351 0.811
O -0.492 -1.609 -1.188
H -0.843 2.246 -0.221
H -1.505 0.938 -1.211
C -1.500 1.376 -0.215
H 1.832 -2.047 -1.828
O 2.307 0.367 1.888
C 1.383 0.106 1.236
H -2.510 1.713 0.013
H -1.028 0.787 1.809
SMILES: CCC(=C=O)C(N)=O